Reaction energies, computed (isolated molecules, 298.15 K, ±0.8 kcal/mol):

| reaction | type | heat of reaction (kcal/mol) | ΔG (kcal/mol) | log10 K |
| --- | --- | --- | --- | --- |
| C=CCNS(=O)(=O)c1cccc(C(=O)O)c1 + CO = C=CCNS(=O)(=O)c1cccc(C(=O)OC)c1 + O | reverse of the hydrolysis of the C(=O)-O bond | -5.0 | -3.7 | 2.7 |
| COC(=O)c1cccc(S(=O)(=O)NCC(C)Br)c1 = C=CCNS(=O)(=O)c1cccc(C(=O)OC)c1 + Br | reverse of the addition of hydrogen bromide to the C=C bond | 21.0 | 9.3 | -6.8 |
| COC(=O)c1cccc(S(=O)(=O)NCCCO)c1 = C=CCNS(=O)(=O)c1cccc(C(=O)OC)c1 + O | reverse of the addition of water to the C=C bond | 12.3 | 0.0 | -0.0 |
| C=CCNS(=O)(=O)c1cccc(C)c1 + COC=O = C=CCNS(=O)(=O)c1cccc(C(=O)OC)c1 + C | reverse of the exchange of groups with methane | -8.6 | -5.5 | 4.1 |
| CC + O=CNCC(=O)c1cccc(C(=O)O)c1 = CC(=O)NCC(=O)c1cccc(C(=O)O)c1 + C | reverse of the exchange of groups with methane | -8.8 | -8.6 | 6.3 |
| CC(=O)NCC(O)(O)c1cccc(C(=O)O)c1 = CC(=O)NCC(=O)c1cccc(C(=O)O)c1 + O | reverse of the hydration of the carbonyl group | 6.1 | -6.7 | 4.9 |
| CC(=O)NCC(=O)c1cc(C(=O)O)ccc1Cl + Cl = CC(=O)NCC(=O)c1cccc(C(=O)O)c1 + ClCl | reverse of the chlorination of the aromatic ring | 24.6 | 23.5 | -17.2 |
| CC(=O)NCC(O)(C#N)c1cccc(C(=O)O)c1 = CC(=O)NCC(=O)c1cccc(C(=O)O)c1 + C#N | reverse of the addition of hydrogen cyanide to the carbonyl group | 10.8 | -1.6 | 1.2 |
| O=CCCOCCCO + [H][H] = OCCCOCCCO | reverse of the loss of hydrogen from the alcohol | -18.4 | -9.5 | 6.9 |
| CCCO + COCCCO = OCCCOCCCO + C | reverse of the exchange of groups with methane | -6.4 | -4.0 | 2.9 |
| C=CCOCCCO + O = OCCCOCCCO | reverse of the loss of water | -10.1 | 1.0 | -0.7 |
| CCO + CCOCCCO = OCCCOCCCO + C | reverse of the exchange of groups with methane | -2.9 | -0.5 | 0.4 |
| NNc1ncc([N+](=O)[O-])nn1 + O = NNc1nccnn1 + O[N+](=O)[O-] | reverse of the nitration of the aromatic ring with nitric acid | 25.3 | 24.6 | -18.0 |
| NNc1nncc([N+](=O)[O-])n1 + O = NNc1nccnn1 + O[N+](=O)[O-] | reverse of the nitration of the aromatic ring with nitric acid | 25.1 | 24.3 | -17.8 |
| NNc1nncc(Cl)n1 + Cl = NNc1nccnn1 + ClCl | reverse of the chlorination of the aromatic ring | 30.7 | 30.4 | -22.3 |
| NNc1ncc(Cl)nn1 + Cl = NNc1nccnn1 + ClCl | reverse of the chlorination of the aromatic ring | 27.9 | 27.6 | -20.2 |
| Cc1ccnc(N)c1 + O=CNc1ccccn1 = Nc1cc(C(=O)Nc2ccccn2)ccn1 + C | reverse of the exchange of groups with methane | -7.4 | -4.1 | 3.0 |
| Nc1cc(C(=O)O)ccn1 + Nc1ccccn1 = Nc1cc(C(=O)Nc2ccccn2)ccn1 + O | reverse of the hydrolysis of the C(=O)-N bond | -2.3 | -0.4 | 0.3 |
| Nc1cc(C(=O)Nc2ccccn2)c([N+](=O)[O-])cn1 + O = Nc1cc(C(=O)Nc2ccccn2)ccn1 + O[N+](=O)[O-] | reverse of the nitration of the aromatic ring with nitric acid | 24.7 | 23.2 | -17.0 |
| Nc1cc(C(=O)Nc2cccc([N+](=O)[O-])n2)ccn1 + O = Nc1cc(C(=O)Nc2ccccn2)ccn1 + O[N+](=O)[O-] | reverse of the nitration of the aromatic ring with nitric acid | 28.6 | 27.0 | -19.8 |
| CN=CCC=CCCc1ccccc1 + O = O=CCC=CCCc1ccccc1 + CN | reverse of the imine formation with methylamine | 4.8 | 3.8 | -2.8 |
| O=CCCC(Cl)CCc1ccccc1 = O=CCC=CCCc1ccccc1 + Cl | reverse of the addition of hydrogen chloride to the C=C bond | 17.1 | 6.1 | -4.5 |
| O=CCC1CC=CCC1CCc1ccccc1 = O=CCC=CCCc1ccccc1 + C=CC=C | reverse of the Diels-Alder reaction with 1,3-butadiene | 37.8 | 22.7 | -16.6 |
| O=CC(Cl)C=CCCc1ccccc1 + Cl = O=CCC=CCCc1ccccc1 + ClCl | reverse of the chlorination of a saturated carbon | 27.1 | 27.0 | -19.8 |
| CC(C)C + CCNCC#N = CC(C)(C)CNCC#N + C | reverse of the exchange of groups with methane | -4.9 | -2.8 | 2.0 |
| C#N + CCNCC(C)(C)C = CC(C)(C)CNCC#N + C | reverse of the exchange of groups with methane | -8.4 | -7.8 | 5.7 |
| CC(C)(C)C(Cl)NCC#N + Cl = CC(C)(C)CNCC#N + ClCl | reverse of the chlorination of a saturated carbon | 34.0 | 33.1 | -24.2 |
| CC(C)(CCl)CNCC#N + Cl = CC(C)(C)CNCC#N + ClCl | reverse of the chlorination of a saturated carbon | 29.2 | 28.4 | -20.8 |
| C=C + Cc1cccc(OP(=O)(O)O)c1 = C=Cc1cccc(OP(=O)(O)O)c1 + C | reverse of the exchange of groups with methane | -7.0 | -5.4 | 4.0 |
| CC(Br)c1cccc(OP(=O)(O)O)c1 = C=Cc1cccc(OP(=O)(O)O)c1 + Br | reverse of the addition of hydrogen bromide to the C=C bond | 16.1 | 5.3 | -3.9 |
| O=P(O)(O)Oc1cccc(CCCl)c1 = C=Cc1cccc(OP(=O)(O)O)c1 + Cl | reverse of the addition of hydrogen chloride to the C=C bond | 12.6 | 1.9 | -1.4 |
| O=P(O)(O)Oc1cccc(C2CC=CCC2)c1 = C=Cc1cccc(OP(=O)(O)O)c1 + C=CC=C | reverse of the Diels-Alder reaction with 1,3-butadiene | 37.7 | 22.6 | -16.6 |